# Enthalpies of isomers of C10H21N3O, calculated (gas phase, 298.15 K, ±0.01 eV)

isomer	ΔH relative to the lowest isomer listed (eV)
NC[C@H]1C[C@@H](O)[C@@]2(CN)CCN[C@H]2C1	0.000
NC[C@H]1C[C@@H](O)[C@]2(CN)CCN[C@H]2C1	0.117
NC[C@H]1C[C@H](O)[C@@]2(CN)CCN[C@@H]2C1	0.188
NC[C@H]1C[C@H](O)[C@]2(CN)CCN[C@H]2C1	0.263